## Dissociation curves, calculated (isolated molecules, molecules kept rigid in the shapes that they have in contact, zero with the same shapes far apart, ±0.004 eV)

### C=C/C=N/CF and benzene, c1ccccc1, C···C

distance (Å): interaction energy (eV)
3.35: -0.084
3.55: -0.151
3.75: -0.166
3.95: -0.157
4.15: -0.138
4.45: -0.107
4.75: -0.080
5.25: -0.049
5.75: -0.031
6.75: -0.013
7.75: -0.006
9.75: -0.002

### CBCCl and hydrogen fluoride, F, Cl···H

1.79: -0.074
1.99: -0.228
2.19: -0.261
2.39: -0.244
2.59: -0.209
2.89: -0.155
3.19: -0.111
3.69: -0.061
4.19: -0.033
5.19: -0.010
6.19: -0.003
8.19: -0.001

### pyrrole, c1cc[nH]c1 and chloromethane, CCl, N···Cl

2.98: -0.097
3.18: -0.187
3.38: -0.207
3.58: -0.195
3.78: -0.172
4.08: -0.134
4.38: -0.102
4.88: -0.064
5.38: -0.041
6.38: -0.019
7.38: -0.011
9.38: -0.004